Relaxed molecules, computed positions (Å). Atoms in the order of the SMILES, hydrogens last

**C=C[C@H](Cc1ccccc1)N=C=O**

atom  x (Å)  y (Å)  z (Å)
C1    0.08   2.00   3.46
C2    0.73   1.83   2.31
C3    0.53   0.69   1.36
C4    0.06   1.22   -0.01
C5    -0.04  0.13   -1.03
C6    1.10   -0.36  -1.67
C7    1.01   -1.41  -2.58
C8    -0.22  -2.00  -2.85
C9    -1.36  -1.52  -2.22
C10   -1.27  -0.46  -1.32
N11   -0.43  -0.25  1.89
C12   -0.73  -1.39  1.63
O13   -1.11  -2.48  1.49
H14   -0.66  1.27   3.79
H15   0.27   2.85   4.09
H16   1.47   2.56   2.00
H17   1.49   0.18   1.22
H18   -0.90  1.72   0.13
H19   0.79   1.97   -0.34
H20   2.06   0.10   -1.46
H21   1.91   -1.77  -3.07
H22   -0.28  -2.82  -3.55
H23   -2.32  -1.97  -2.43
H24   -2.17  -0.10  -0.83

Bonds of each atom but hydrogen, with their lengths:
C1: C2 1.33, H14 1.09, H15 1.07
C2: C1 1.33, C3 1.50, H16 1.08
C3: C2 1.50, C4 1.54, N11 1.44, H17 1.10
C4: C3 1.54, C5 1.50, H18 1.09, H19 1.10
C5: C4 1.50, C6 1.40, C10 1.39
C6: C5 1.40, C7 1.39, H20 1.09
C7: C6 1.39, C8 1.39, H21 1.09
C8: C7 1.39, C9 1.39, H22 1.08
C9: C8 1.39, C10 1.39, H23 1.08
C10: C5 1.39, C9 1.39, H24 1.09
N11: C3 1.44, C12 1.21
C12: N11 1.21, O13 1.16
O13: C12 1.16

Angles: C1–C2–C3 125°, C2–C3–C4 110°, C2–C3–N11 111°, C4–C3–N11 110°, C3–C4–C5 112°, C4–C5–C6 121°, C4–C5–C10 121°, C6–C5–C10 118°, C5–C6–C7 121°, C6–C7–C8 120°, C7–C8–C9 119°, C8–C9–C10 120°, C5–C10–C9 121°, C3–N11–C12 134°, N11–C12–O13 173°

**CP(C)[C@H]1N[C@H]1c1ccc(F)cc1**

atom  x (Å)  y (Å)  z (Å)
C1    -1.35  -2.02  -2.62
P2    -0.28  -1.03  -1.50
C3    -0.12  0.50   -2.51
C4    -1.59  -0.43  -0.38
N5    -1.74  -1.16  0.90
C6    -1.26  0.22   0.93
C7    0.13   0.46   1.38
C8    0.98   -0.58  1.72
C9    2.29   -0.33  2.12
C10   2.73   0.98   2.16
F11   3.99   1.23   2.55
C12   1.91   2.05   1.83
C13   0.60   1.77   1.44
H14   -0.77  -2.35  -3.48
H15   -1.71  -2.90  -2.10
H16   -2.21  -1.45  -2.98
H17   -1.09  0.87   -2.86
H18   0.51   0.29   -3.38
H19   0.36   1.27   -1.91
H20   -2.50  -0.08  -0.85
H21   -2.72  -1.20  1.16
H22   -1.97  0.97   1.24
H23   0.61   -1.60  1.67
H24   2.97   -1.13  2.39
H25   2.29   3.05   1.89
H26   -0.06  2.59   1.19

Bonds of each atom but hydrogen, with their lengths:
C1: P2 1.84, H14 1.09, H15 1.08, H16 1.09
P2: C1 1.84, C3 1.84, C4 1.82
C3: P2 1.84, H17 1.10, H18 1.09, H19 1.09
C4: P2 1.82, N5 1.48, C6 1.50, H20 1.08
N5: C4 1.48, C6 1.46, H21 1.01
C6: C4 1.50, N5 1.46, C7 1.48, H22 1.08
C7: C6 1.48, C8 1.39, C13 1.39
C8: C7 1.39, C9 1.39, H23 1.09
C9: C8 1.39, C10 1.38, H24 1.08
C10: C9 1.38, F11 1.34, C12 1.39
F11: C10 1.34
C12: C10 1.39, C13 1.40, H25 1.07
C13: C7 1.39, C12 1.40, H26 1.08

Angles: C1–P2–C3 99°, C1–P2–C4 98°, C3–P2–C4 97°, P2–C4–N5 116°, P2–C4–C6 121°, N5–C4–C6 59°, C4–N5–C6 61°, C4–C6–N5 60°, C4–C6–C7 123°, N5–C6–C7 118°, C6–C7–C8 122°, C6–C7–C13 119°, C8–C7–C13 119°, C7–C8–C9 121°, C8–C9–C10 119°, C9–C10–F11 119°, C9–C10–C12 122°, F11–C10–C12 119°, C10–C12–C13 118°, C7–C13–C12 121°